Vibrations, computed (isolated molecules, harmonic)

O=C[C@H]1CC[C@@H](C=O)C1, C7H10O2:

Vibrational wavenumbers, cm⁻¹: 61, 75, 112, 142, 266, 279, 340, 367, 547, 615, 678, 742, 795, 810, 845, 892, 934, 956, 985, 1018, 1034, 1042, 1103, 1123, 1183, 1202, 1223, 1237, 1300, 1309, 1329, 1353, 1361, 1387, 1416, 1419, 1482, 1492, 1512, 1772, 1776, 2925, 2943, 3046, 3051, 3057, 3063, 3070, 3115, 3118, 3130
Zero-point energy: 418.9 kJ/mol
Entropy at 298.15 K (vibrations below 60 cm^-1 counted as 60): 386.2 J/(mol K)
Rotational constants (GHz): 2.145, 1.692, 1.326

O=C[C@H]1CC[C@H](CC(=O)O)C1, C8H12O3:

Vibrational wavenumbers, cm⁻¹: 34, 47, 59, 101, 104, 194, 268, 302, 324, 386, 432, 525, 598, 632, 647, 659, 670, 794, 844, 869, 891, 919, 923, 977, 997, 1006, 1021, 1105, 1123, 1136, 1157, 1183, 1198, 1230, 1248, 1289, 1290, 1308, 1330, 1336, 1357, 1375, 1396, 1419, 1437, 1463, 1494, 1501, 1517, 1779, 1816, 2917, 3027, 3030, 3041, 3047, 3054, 3074, 3084, 3096, 3102, 3123, 3772
Zero-point energy: 508.9 kJ/mol
Entropy at 298.15 K (vibrations below 60 cm^-1 counted as 60): 437.9 J/(mol K)
Rotational constants (GHz): 2.153, 0.603, 0.524

O=C[C@H]1CC[C@@H](CC(=O)O)C1, C8H12O3:

Vibrational wavenumbers, cm⁻¹: 9, 42, 62, 84, 133, 219, 286, 309, 341, 364, 442, 525, 585, 600, 642, 661, 696, 814, 847, 879, 890, 915, 920, 964, 982, 1014, 1031, 1101, 1108, 1136, 1166, 1178, 1204, 1211, 1260, 1287, 1292, 1311, 1332, 1346, 1355, 1376, 1391, 1417, 1435, 1464, 1494, 1497, 1510, 1777, 1815, 2912, 3030, 3040, 3047, 3049, 3061, 3066, 3087, 3093, 3103, 3131, 3773
Zero-point energy: 509.1 kJ/mol
Entropy at 298.15 K (vibrations below 60 cm^-1 counted as 60): 435.5 J/(mol K)
Rotational constants (GHz): 2.066, 0.606, 0.561